## Heats of reaction (calculated, isolated molecules, 298.15 K, machine-learned potential, ±2 kJ/mol)

reaction: type, heat of reaction (kJ/mol), ΔG (kJ/mol)
C=C(C)n1cccc1 + chlorine (ClCl) ⇌ C=C(C)n1cccc1Cl + hydrogen chloride (Cl): chlorination of the aromatic ring, -103.7, -102.8
C=C(C)n1cccc1 + nitric acid (O[N+](=O)[O-]) ⇌ C=C(C)n1cccc1[N+](=O)[O-] + water (O): nitration of the aromatic ring with nitric acid, -111.7, -106.0
C=C(C)n1cccc1 + hydrogen ([H][H]) ⇌ CC(C)n1cccc1: hydrogenation of the C=C bond, -115.2, -80.2
C=C(C)n1cccc1 + water (O) ⇌ CC(CO)n1cccc1: addition of water to the C=C bond, -29.9, 15.6
C=CCn1cccc1 + water (O) ⇌ OCCCn1cccc1: addition of water to the C=C bond, -41.6, 4.7
C=CCn1cccc1 + methane (C) ⇌ propene (C=CC) + Cn1cccc1: exchange of groups with methane, 17.7, 6.8
C=CCn1cccc1 + bromine (BrBr) ⇌ BrCC(Br)Cn1cccc1: addition of bromine to the C=C bond, -123.5, -74.0
C=CCn1cccc1 + chlorine (ClCl) ⇌ C=CC(Cl)n1cccc1 + hydrogen chloride (Cl): chlorination of a saturated carbon, -118.7, -116.6
C=Cn1cccc1 + hydrogen ([H][H]) ⇌ CCn1cccc1: hydrogenation of the C=C bond, -117.5, -82.5
C=Cn1cccc1 + chlorine (ClCl) ⇌ C=Cn1cccc1Cl + hydrogen chloride (Cl): chlorination of the aromatic ring, -110.9, -109.3
C=Cn1cccc1 + hydrogen chloride (Cl) ⇌ CC(Cl)n1cccc1: addition of hydrogen chloride to the C=C bond, -59.5, -14.9
C=Cn1cccc1 + nitric acid (O[N+](=O)[O-]) ⇌ C=Cn1ccc([N+](=O)[O-])c1 + water (O): nitration of the aromatic ring with nitric acid, -127.3, -121.7